Bond dissociation enthalpies, computed (gas phase, 298.15 K, ±0.5 kcal/mol)

O=C(O)c1ncc(S)cn1

bond: radicals formed | bond dissociation enthalpy (kcal/mol)
S-H: O=C(O)c1ncc([S])cn1 + hydrogen atom, [H] | 82.5
C-S: O=C(O)c1nc[c]cn1 + sulfanyl radical, [SH] | 89.3
C-C: O=[C]O + Sc1cn[c]nc1 | 99.5
C-H: O=C(O)c1n[c]c(S)cn1 + hydrogen atom, [H] | 107.0
O-H: [O]C(=O)c1ncc(S)cn1 + hydrogen atom, [H] | 110.0
C-O: O=[C]c1ncc(S)cn1 + hydroxyl radical, [OH] | 110.0

O=C(O)c1ncc([N+](=O)[O-])cn1

C-N: O=C(O)c1nc[c]cn1 + O=[N+][O-] | 69.2
C-C: O=[C]O + O=[N+]([O-])c1cn[c]nc1 | 97.6
C-O: O=[C]c1ncc([N+](=O)[O-])cn1 + hydroxyl radical, [OH] | 108.1
C-H: O=C(O)c1n[c]c([N+](=O)[O-])cn1 + hydrogen atom, [H] | 109.7
O-H: [O]C(=O)c1ncc([N+](=O)[O-])cn1 + hydrogen atom, [H] | 110.3

O=Cc1cnc(Br)nc1

C-Br: O=Cc1cn[c]nc1 + bromine atom, [Br] | 77.8
C-H: O=[C]c1cnc(Br)nc1 + hydrogen atom, [H] | 91.2
C-C: formyl radical, [CH]=O + Brc1nc[c]cn1 | 98.7
C-H: O=Cc1[c]nc(Br)nc1 + hydrogen atom, [H] | 109.3